## Geometry (calculated, gas phase, Å, at the energy minimum)

24
C7H12F2O2S
C 1.9024 0.3081 -1.4591
H 1.2038 1.1380 -1.3737
S -1.9331 2.0851 -0.7770
C -1.8802 1.3454 0.8727
C 1.4008 -1.5441 1.8921
O 0.2079 0.2723 0.8301
H -3.0526 1.2086 -2.6465
H 0.4966 -1.5625 -0.0555
H -2.4125 -0.1180 -1.6577
H -3.8919 0.7356 -1.1566
O -1.6268 -1.0364 0.7487
H 0.4978 -1.8918 2.3885
C 1.0518 -0.8769 0.5818
H -1.3782 2.0687 1.5105
H -2.8879 1.1560 1.2330
F 1.3435 -0.6186 -2.2890
C 2.2633 -0.3353 -0.1474
C -1.1161 0.0522 0.8298
F 3.0307 0.7576 -2.0708
H 1.9218 -0.8461 2.5462
C -2.9193 0.8432 -1.6312
H 2.9626 -1.1462 -0.3524
H 2.0475 -2.4019 1.7117
H 2.7680 0.4069 0.4717

Structure: CSCC(=O)O[C@H](C)CC(F)F